# Computed tautomers (isolated molecules, 298.15 K, from a machine-learned potential, ±1.7 kJ/mol)

tautomer A	tautomer B	ΔH (A to B) (kJ/mol)	ΔG (A to B) (kJ/mol)	B at equilibrium (%)
CC(CC(=O)O)CC1CC1	CC(C=C(O)O)CC1CC1	109	109	<1
CC(=O)c1cccc(-c2ccccc2)c1	C=C(O)c1cccc(-c2ccccc2)c1	51	53	<1
O=CCC(C=O)CCO	OC=CC(=CO)CCO	42	45	<1
O=CCC(C=O)CCO	O=CC(C=CO)CCO	30	32	<1
O=CCC(C=O)CCO	O=CCC(=CO)CCO	18	20	<1
COC(=O)CC=O	COC(O)=CC=O	27	36	<1
COC(=O)CC=O	COC(=O)C=CO	-15	-8	97
Cc1cnnc(F)n1	C=C1C=NN=C(F)N1	67	69	<1
CC(=O)Oc1nc(N)c[nH]1	C=C(O)Oc1nc(N)c[nH]1	95	98	<1
CC(=O)Oc1nc(N)c[nH]1	CC(=O)Oc1ncc(N)[nH]1	11	8	4
CC(=O)Oc1nc(N)c[nH]1	C=C(O)Oc1ncc(N)[nH]1	101	102	<1
CC(=O)NC(N)=S	C=C(O)N=C(N)S	140	141	<1
CC(=O)NC(N)=S	C=C(O)NC(N)=S	106	108	<1
CC(=O)NC(N)=S	C=C(O)NC(=N)S	142	143	<1
CC(=O)NC(N)=S	CC(O)=NC(=N)S	76	77	<1
CC(C)C(O)C(O)C=O	CC(C)C(O)C(=O)CO	-13	-14	>99
CC(C)C(O)C(O)C=O	CC(C)C(O)=C(O)CO	26	25	<1
CC(C)C(O)C(O)C=O	CC(C)C(O)C(O)=CO	24	23	<1
CC(C)C(O)C(O)C=O	CC(C)C(=O)C(O)CO	-18	-18	>99